Conformers (computed, gas phase, atoms numbered as in the SMILES, hydrogens last, machine-learned potential, ±0.4 kJ/mol):

N#Cc1nnc(OCCO)nc1/C(=C\CCc1cc[nH]c1)C(N)=O:

| conformer | shape | relative energy (kJ/mol) |
| --- | --- | --- |
| 1 | N5-C6-O7-C8 -170°; C6-O7-C8-C9 92°; O7-C8-C9-O10 -69°; C8-C9-O10-H29 160°; N11-C12-C13-C14 124°; hydrogen bond N23-H···O10 2.18 Å; hydrogen bond N23-H···N11 2.20 Å | 0.00 |
| 2 | N5-C6-O7-C8 -3°; C6-O7-C8-C9 -178°; O7-C8-C9-O10 64°; C8-C9-O10-H29 -60°; N11-C12-C13-C14 127°; hydrogen bond N23-H···N11 2.07 Å | 4.75 |
| 3 | N5-C6-O7-C8 3°; C6-O7-C8-C9 83°; O7-C8-C9-O10 63°; C8-C9-O10-H29 -61°; N11-C12-C13-C14 -128°; hydrogen bond N23-H···N11 2.06 Å | 7.78 |
| 4 | N5-C6-O7-C8 176°; C6-O7-C8-C9 -175°; O7-C8-C9-O10 63°; C8-C9-O10-H29 -63°; N11-C12-C13-C14 55° | 11.64 |
| 5 | N5-C6-O7-C8 -4°; C6-O7-C8-C9 -176°; O7-C8-C9-O10 72°; C8-C9-O10-H29 -169°; N11-C12-C13-C14 49° | 12.94 |

N#Cc1nnc(Oc2ccc3n[nH]nc3c2)cc1N:

| conformer | shape | relative energy (kJ/mol) |
| --- | --- | --- |
| 1 | N5-C6-O7-C8 6°; C6-O7-C8-C9 69°; C17-C18-N19-H25 15° | 0.00 |
| 2 | N5-C6-O7-C8 -170°; C6-O7-C8-C9 73°; C17-C18-N19-H25 168° | 7.84 |

N#Cc1nnc(S(=O)(=O)Nc2n[nH]c(CN)c2/C=N\O)o1:

| conformer | shape | relative energy (kJ/mol) |
| --- | --- | --- |
| 1 | N5-C6-S7-O8 141°; C6-S7-N10-C11 54°; S7-N10-C11-N12 -90°; N13-C14-C15-N16 17°; C14-C15-N16-H26 -159° | 0.00 |
| 2 | N5-C6-S7-O8 111°; C6-S7-N10-C11 63°; S7-N10-C11-N12 -24°; N13-C14-C15-N16 22°; C14-C15-N16-H26 -163°; hydrogen bond N10-H···O20 1.96 Å | 4.04 |
| 3 | N5-C6-S7-O8 -6°; C6-S7-N10-C11 -54°; S7-N10-C11-N12 91°; N13-C14-C15-N16 19°; C14-C15-N16-H26 88° | 4.61 |
| 4 | N5-C6-S7-O8 51°; C6-S7-N10-C11 -38°; S7-N10-C11-N12 133°; N13-C14-C15-N16 21°; C14-C15-N16-H26 83° | 7.28 |

N#Cc1nncc([C@@H](C=O)NB(O)O)c1Cl:

| conformer | shape | relative energy (kJ/mol) |
| --- | --- | --- |
| 1 | C6-C7-C8-C9 120°; C7-C8-C9-O10 132°; C7-C8-N11-B12 71°; C8-N11-B12-O13 -2°; N11-B12-O13-H21 -179° | 0.00 |
| 2 | C6-C7-C8-C9 -111°; C7-C8-C9-O10 6°; C7-C8-N11-B12 105°; C8-N11-B12-O13 0°; N11-B12-O13-H21 -180° | 2.63 |
| 3 | C6-C7-C8-C9 -31°; C7-C8-C9-O10 -27°; C7-C8-N11-B12 -73°; C8-N11-B12-O13 175°; N11-B12-O13-H21 180° | 4.28 |
| 4 | C6-C7-C8-C9 126°; C7-C8-C9-O10 157°; C7-C8-N11-B12 166°; C8-N11-B12-O13 22°; N11-B12-O13-H21 22°; hydrogen bond O13-H···O10 1.91 Å | 11.95 |

N#Cc1nncc(C(F)F)c1OC(F)(F)F:

| conformer | shape | relative energy (kJ/mol) |
| --- | --- | --- |
| 1 | C6-C7-C8-F9 69°; C7-C11-O12-C13 90°; C11-O12-C13-F14 -66° | 0.00 |
| 2 | C6-C7-C8-F9 123°; C7-C11-O12-C13 106°; C11-O12-C13-F14 -130° | 12.79 |

N#Cc1nncc(O[C@@H]2[C@H](C#N)Sc3nnnc(Cl)c3[C@@H]2S)n1:

| conformer | shape | relative energy (kJ/mol) |
| --- | --- | --- |
| 1 | C6-C7-O8-C9 -177°; C7-O8-C9-C10 -165°; C20-C21-S22-H28 -68° | 0.00 |
| 2 | C6-C7-O8-C9 -179°; C7-O8-C9-C10 -76°; C20-C21-S22-H28 -54° | 1.57 |
| 3 | C6-C7-O8-C9 -176°; C7-O8-C9-C10 -163°; C20-C21-S22-H28 76° | 3.48 |
| 4 | C6-C7-O8-C9 179°; C7-O8-C9-C10 -116°; C20-C21-S22-H28 -65° | 11.66 |